Bond dissociation enthalpy by substituent, calculated (isolated molecules, 298.15 K, ±2 kJ/mol)

{"substituent": "2-oxopropyl", "molecule": "C=CC(CCO)OC(=O)CCC(C)=O", "product": "[CH]=C + CC(=O)CCC(=O)O[CH]CCO", "bond_dissociation_enthalpy_kj_per_mol": 407.1}
{"substituent": "4-methoxyphenyl", "molecule": "C=CC(CCO)OC(=O)Cc1ccc(OC)cc1", "product": "[CH]=C + COc1ccc(CC(=O)O[CH]CCO)cc1", "bond_dissociation_enthalpy_kj_per_mol": 418.8}
{"substituent": "methylsulfonyl", "molecule": "C=CC(CCO)OC(=O)CS(C)(=O)=O", "product": "[CH]=C + CS(=O)(=O)CC(=O)O[CH]CCO", "bond_dissociation_enthalpy_kj_per_mol": 422.3}
{"substituent": "H", "molecule": "C=CC(CCO)OC(C)=O", "product": "[CH]=C + CC(=O)O[CH]CCO", "bond_dissociation_enthalpy_kj_per_mol": 425.3}
{"substituent": "hydroxy", "molecule": "C=CC(CCO)OC(=O)CO", "product": "[CH]=C + O=C(CO)O[CH]CCO", "bond_dissociation_enthalpy_kj_per_mol": 427.9}
{"substituent": "4-cyanophenyl", "molecule": "C=CC(CCO)OC(=O)Cc1ccc(C#N)cc1", "product": "[CH]=C + N#Cc1ccc(CC(=O)O[CH]CCO)cc1", "bond_dissociation_enthalpy_kj_per_mol": 428.6}